# Geometry and vibrations of COC(=O)[C@H]1CCC[C@@H]1C, C8H14O2 (calculated, gas phase, Å, at the energy minimum)

24
C8H14O2
H -1.712 -2.307 -0.876
H 2.062 -1.140 -0.904
O -0.531 2.294 -0.086
C 1.860 2.812 -0.999
H -1.042 -0.527 2.441
C 0.308 1.446 0.089
H 1.250 2.894 -1.896
O 1.584 1.584 -0.319
H -1.595 1.011 1.774
H -0.282 -0.449 -1.355
H 1.487 -2.316 0.283
H -3.006 -1.218 1.192
H -2.612 -0.115 -0.128
C -1.267 -1.793 -0.024
H 2.913 2.775 -1.254
C -1.223 0.022 1.517
C -0.040 -0.970 -0.424
C 0.085 0.096 0.711
H 0.956 -0.134 1.325
H 1.650 3.659 -0.352
H -0.974 -2.552 0.708
H 1.088 -2.519 -1.424
C -2.186 -0.771 0.633
C 1.225 -1.782 -0.632

Frequencies (harmonic, cm-1): 27, 45, 112, 158, 190, 212, 247, 274, 307, 351, 392, 425, 538, 621, 682, 753, 832, 866, 881, 924, 936, 940, 988, 1009, 1032, 1074, 1102, 1122, 1157, 1186, 1192, 1206, 1221, 1234, 1271, 1277, 1317, 1341, 1347, 1356, 1381, 1400, 1414, 1479, 1487, 1495, 1496, 1503, 1508, 1510, 1512, 1791, 3016, 3026, 3030, 3048, 3055, 3064, 3078, 3094, 3103, 3108, 3115, 3127, 3145, 3176
Zero-point energy: 558.1 kJ/mol
Entropy at 298.15 K (vibrations below 60 cm^-1 counted as 60): 421.0 J/(mol K)
Rotational constants (GHz): 2.155, 0.982, 0.755